Conformers (calculated, gas phase, atoms numbered as in the SMILES, hydrogens last, machine-learned potential, ±0.4 kJ/mol)

**NC(=O)/C=C\CC(N)=O**

conformer  shape                                                                                                                       relative energy (kJ/mol)
1          H10-N1-C2-O3 4°; N1-C2-C4-C5 160°; C4-C5-C6-C7 98°; C5-C6-C7-N8 -86°; C6-C7-N8-H16 174°; hydrogen bond N8-H···O3 1.98 Å     0.00
2          H10-N1-C2-O3 -6°; N1-C2-C4-C5 41°; C4-C5-C6-C7 -96°; C5-C6-C7-N8 -113°; C6-C7-N8-H16 -179°; hydrogen bond N1-H···O9 1.93 Å  8.63

17
NC(=O)/C=C\CC(N)=O conformer 1, 0.00 kJ/mol
N 2.1052 -0.0287 2.1309
C 1.2573 -0.1167 1.0757
O 1.5113 -0.8348 0.1161
C 0.0215 0.6902 1.2131
C -0.7677 1.0637 0.1980
C -0.5766 0.7707 -1.2585
C -1.4307 -0.4315 -1.6590
N -0.8299 -1.6221 -1.4401
O -2.5494 -0.3048 -2.1203
H 2.9780 -0.5210 2.0788
H 1.9547 0.6271 2.8720
H -0.2437 0.9977 2.2169
H -1.6544 1.6340 0.4476
H -0.9325 1.6124 -1.8467
H 0.4683 0.5707 -1.4791
H -1.3664 -2.4563 -1.5896
H 0.0551 -1.6503 -0.9556

17
NC(=O)/C=C\CC(N)=O conformer 2, 8.63 kJ/mol
N -1.2650 -0.9645 1.5146
C -2.1444 -0.7857 0.5002
O -3.1958 -1.3984 0.4066
C -1.7738 0.2192 -0.5406
C -0.5731 0.4201 -1.0902
C 0.7033 -0.2973 -0.7503
C 1.5209 0.4993 0.2520
N 2.6965 0.9949 -0.1938
O 1.1305 0.6885 1.3931
H -1.5561 -1.5750 2.2569
H -0.4916 -0.3268 1.6602
H -2.6240 0.7698 -0.9192
H -0.4973 1.1679 -1.8705
H 0.4903 -1.2594 -0.2875
H 1.2768 -0.4723 -1.6603
H 3.2704 1.5134 0.4461
H 3.0324 0.8063 -1.1172

**N#C[C@@H](O)Cl**

conformer  shape             relative energy (kJ/mol)
1          C2-C3-O4-H7 55°   0.00
2          C2-C3-O4-H7 -47°  15.38

7
N#C[C@@H](O)Cl conformer 1, 0.00 kJ/mol
N -0.8376 1.7716 -1.1828
C -0.2856 0.9691 -0.5608
C 0.3745 -0.0627 0.2557
O -0.5176 -0.8127 0.9868
Cl 1.3740 -1.0679 -0.8464
H 1.0622 0.3993 0.9549
H -1.1698 -1.1967 0.3925

7
N#C[C@@H](O)Cl conformer 2, 15.38 kJ/mol
N -0.3518 0.6722 -2.1388
C -0.0418 0.2756 -1.0983
C 0.3236 -0.1525 0.2627
O -0.7722 -0.1484 1.1230
Cl 0.9543 -1.8023 0.2128
H 1.1363 0.4751 0.6247
H -1.2485 0.6803 1.0139

**O=[N+]([O-])[C@@H]1CCC=C1C1CCC1**

conformer  shape                                 relative energy (kJ/mol)
1          O1-N2-C4-C5 26°; C7-C8-C9-C10 13°     0.00
2          O1-N2-C4-C5 44°; C7-C8-C9-C10 -2°     0.37
3          O1-N2-C4-C5 -154°; C7-C8-C9-C10 106°  4.49
4          O1-N2-C4-C5 38°; C7-C8-C9-C10 8°      4.69

**O=Cc1cnccn1**

conformer  shape             relative energy (kJ/mol)
1          O1-C2-C3-C4 0°    0.00
2          O1-C2-C3-C4 180°  15.69

12
O=Cc1cnccn1 conformer 1, 0.00 kJ/mol
O 0.1133 -1.7259 -2.5134
C 0.8059 -1.1118 -1.7374
C 0.2622 -0.3631 -0.5730
C -1.1055 -0.3209 -0.3080
N -1.5975 0.3433 0.7365
C -0.6994 0.9607 1.5066
C 0.6663 0.9212 1.2400
N 1.1589 0.2585 0.1961
H 1.9017 -1.0605 -1.8337
H -1.8000 -0.8367 -0.9564
H -1.0781 1.5027 2.3625
H 1.3722 1.4325 1.8801

12
O=Cc1cnccn1 conformer 2, 15.69 kJ/mol
O -0.6987 -2.9395 -0.6062
C -1.1534 -1.8740 -0.2785
C -0.3483 -0.6323 -0.0988
C -0.9882 0.5409 0.2823
N -0.3313 1.6913 0.4584
C 0.9794 1.6360 0.2452
C 1.6254 0.4560 -0.1357
N 0.9726 -0.6839 -0.3112
H -2.2333 -1.7458 -0.0843
H -2.0581 0.5565 0.4495
H 1.5391 2.5520 0.3789
H 2.6948 0.4427 -0.2995

**C=C[C@@H](CO)O/C=C\C(=O)O**

conformer  shape                                                                                                                      relative energy (kJ/mol)
1          C1-C2-C3-C4 122°; C2-C3-C4-O5 177°; C3-C4-O5-H18 -55°; C2-C3-O6-C7 85°; C3-O6-C7-C8 146°; hydrogen bond O5-H···O10 2.21 Å  0.00
2          C1-C2-C3-C4 121°; C2-C3-C4-O5 176°; C3-C4-O5-H18 -53°; C2-C3-O6-C7 73°; C3-O6-C7-C8 159°                                   4.40
3          C1-C2-C3-C4 14°; C2-C3-C4-O5 177°; C3-C4-O5-H18 -63°; C2-C3-O6-C7 105°; C3-O6-C7-C8 144°; hydrogen bond O5-H···O10 2.02 Å  8.64
4          C1-C2-C3-C4 -123°; C2-C3-C4-O5 64°; C3-C4-O5-H18 53°; C2-C3-O6-C7 158°; C3-O6-C7-C8 145°                                   10.84

**CC(=O)O/C=C(/O)CCC(=O)O**

conformer  shape                                                                                                                        relative energy (kJ/mol)
1          C1-C2-O4-C5 178°; C2-O4-C5-C6 178°; C5-C6-O7-H17 154°; C5-C6-C8-C9 -96°; C6-C8-C9-C10 -70°; hydrogen bond O7-H···O11 1.88 Å  0.00
2          C1-C2-O4-C5 -174°; C2-O4-C5-C6 127°; C5-C6-O7-H17 3°; C5-C6-C8-C9 -107°; C6-C8-C9-C10 73°                                    5.44
3          C1-C2-O4-C5 -179°; C2-O4-C5-C6 -176°; C5-C6-O7-H17 0°; C5-C6-C8-C9 -115°; C6-C8-C9-C10 -178°                                 9.13
4          C1-C2-O4-C5 179°; C2-O4-C5-C6 177°; C5-C6-O7-H17 0°; C5-C6-C8-C9 116°; C6-C8-C9-C10 177°                                     10.13